Computed vibrations (gas phase, harmonic)

C#C[C@H]1C[C@]2(C(N)=O)CC[C@@H](C[N+](=O)[O-])[C@H]2CN1, C12H17N3O3

Harmonic vibrations (cm^-1): 38, 55, 59, 73, 81, 120, 148, 197, 205, 211, 250, 260, 291, 313, 344, 359, 393, 409, 449, 461, 471, 526, 538, 557, 578, 594, 649, 656, 665, 675, 707, 724, 754, 788, 820, 841, 863, 897, 925, 939, 960, 983, 1002, 1018, 1026, 1050, 1066, 1110, 1116, 1130, 1145, 1171, 1177, 1197, 1220, 1236, 1246, 1254, 1293, 1294, 1324, 1326, 1330, 1344, 1353, 1357, 1373, 1374, 1407, 1414, 1423, 1429, 1477, 1481, 1482, 1494, 1503, 1524, 1606, 1631, 1729, 2178, 2971, 3013, 3025, 3048, 3060, 3071, 3078, 3086, 3100, 3112, 3121, 3134, 3165, 3420, 3462, 3547, 3682
Zero-point energy: 183.3 kcal/mol
Entropy at 298.15 K (vibrations below 60 cm^-1 counted as 60): 540.2 J/(mol K)
Rotational constants (GHz): 0.654, 0.326, 0.280

OB(O)c1cccc(NC[C@H]2CCCNC2)c1, C12H19BN2O2

Harmonic vibrations (cm^-1): 22, 31, 45, 68, 107, 136, 140, 178, 203, 232, 257, 326, 355, 380, 395, 420, 427, 450, 462, 499, 514, 518, 534, 584, 594, 684, 688, 712, 722, 756, 782, 794, 810, 873, 880, 886, 895, 911, 930, 973, 980, 993, 1003, 1009, 1019, 1034, 1057, 1078, 1098, 1110, 1121, 1143, 1162, 1186, 1189, 1199, 1215, 1262, 1284, 1306, 1318, 1321, 1348, 1361, 1365, 1372, 1380, 1388, 1401, 1406, 1417, 1429, 1469, 1483, 1486, 1497, 1500, 1510, 1517, 1526, 1566, 1633, 1651, 2938, 2944, 2947, 3014, 3032, 3038, 3051, 3069, 3073, 3086, 3109, 3151, 3166, 3192, 3204, 3498, 3530, 3858, 3895
Zero-point energy: 195.5 kcal/mol
Entropy at 298.15 K (vibrations below 60 cm^-1 counted as 60): 527.4 J/(mol K)
Rotational constants (GHz): 1.032, 0.206, 0.184

COc1ccc([C@H]2O[C@H]2Cc2ccccc2)cc1, C16H16O2

Harmonic vibrations (cm^-1): 15, 30, 50, 65, 84, 106, 154, 173, 239, 265, 282, 321, 332, 352, 374, 412, 424, 476, 502, 510, 542, 585, 606, 629, 641, 712, 726, 752, 767, 822, 824, 834, 842, 849, 862, 906, 933, 957, 972, 982, 989, 1006, 1018, 1030, 1050, 1052, 1078, 1083, 1113, 1125, 1154, 1173, 1183, 1189, 1199, 1212, 1214, 1229, 1236, 1280, 1291, 1326, 1333, 1334, 1350, 1363, 1400, 1445, 1480, 1483, 1490, 1491, 1507, 1518, 1533, 1558, 1629, 1632, 1654, 1666, 3022, 3053, 3090, 3106, 3118, 3125, 3159, 3167, 3170, 3174, 3184, 3194, 3197, 3206, 3206, 3221
Zero-point energy: 176.4 kcal/mol
Entropy at 298.15 K (vibrations below 60 cm^-1 counted as 60): 525.8 J/(mol K)
Rotational constants (GHz): 0.669, 0.249, 0.203

CO[C@H]1C[C@H]2CNC[C@H](S(N)(=O)=O)[C@]2(C)O[C@@H]1C(C)(C)C, C14H28N2O4S

Harmonic vibrations (cm^-1): 43, 50, 76, 88, 116, 123, 125, 157, 179, 183, 197, 210, 232, 247, 250, 255, 263, 278, 292, 293, 304, 317, 320, 334, 353, 379, 388, 401, 427, 437, 450, 454, 492, 515, 518, 531, 550, 581, 591, 632, 671, 725, 741, 786, 797, 822, 878, 887, 901, 933, 937, 951, 953, 957, 962, 971, 985, 1000, 1029, 1041, 1053, 1066, 1077, 1095, 1120, 1128, 1138, 1148, 1164, 1171, 1179, 1182, 1192, 1200, 1232, 1238, 1248, 1252, 1264, 1272, 1298, 1300, 1320, 1332, 1356, 1359, 1371, 1391, 1392, 1399, 1400, 1406, 1410, 1411, 1413, 1428, 1433, 1479, 1484, 1486, 1490, 1493, 1497, 1502, 1507, 1508, 1514, 1515, 1518, 1521, 1527, 1533, 1598, 3004, 3017, 3026, 3028, 3032, 3035, 3038, 3046, 3054, 3060, 3066, 3068, 3078, 3085, 3093, 3093, 3102, 3108, 3115, 3122, 3132, 3134, 3136, 3151, 3154, 3501, 3520, 3623
Zero-point energy: 270.5 kcal/mol
Entropy at 298.15 K (vibrations below 60 cm^-1 counted as 60): 624.8 J/(mol K)
Rotational constants (GHz): 0.460, 0.239, 0.188

CO[C@H]1C[C@H]2CNC[C@H](S(N)(=O)=O)[C@@]2(C)O[C@@H]1C(C)(C)C, C14H28N2O4S

Harmonic vibrations (cm^-1): 27, 38, 49, 60, 84, 108, 143, 162, 166, 182, 191, 221, 225, 228, 239, 253, 260, 274, 292, 303, 308, 312, 330, 332, 355, 376, 383, 398, 407, 418, 443, 467, 484, 509, 523, 532, 549, 565, 593, 616, 643, 664, 734, 781, 793, 876, 887, 913, 920, 921, 934, 950, 954, 964, 968, 982, 1008, 1015, 1030, 1045, 1057, 1072, 1083, 1103, 1106, 1126, 1148, 1150, 1174, 1179, 1184, 1190, 1195, 1208, 1218, 1227, 1241, 1251, 1263, 1266, 1290, 1292, 1308, 1329, 1341, 1352, 1356, 1372, 1388, 1390, 1393, 1398, 1403, 1419, 1422, 1430, 1432, 1480, 1482, 1485, 1489, 1491, 1499, 1501, 1501, 1510, 1511, 1513, 1514, 1519, 1528, 1535, 1580, 2969, 2982, 2990, 2995, 3004, 3026, 3029, 3033, 3037, 3042, 3059, 3062, 3074, 3091, 3101, 3102, 3106, 3108, 3112, 3117, 3126, 3133, 3136, 3141, 3171, 3518, 3549, 3635
Zero-point energy: 269.8 kcal/mol
Entropy at 298.15 K (vibrations below 60 cm^-1 counted as 60): 635.2 J/(mol K)
Rotational constants (GHz): 0.403, 0.248, 0.195

CC(=O)N[C@H]1OC[C@H](S[C@H]2CCO[C@H](F)N2)[C@H]1[N+](=O)[O-], C10H16FN3O5S

Harmonic vibrations (cm^-1): 14, 17, 29, 40, 56, 59, 75, 78, 121, 151, 159, 174, 184, 214, 236, 258, 279, 314, 339, 391, 420, 438, 450, 472, 496, 538, 546, 578, 580, 600, 624, 691, 727, 734, 774, 823, 832, 867, 882, 891, 926, 946, 948, 965, 971, 999, 1019, 1029, 1063, 1067, 1073, 1090, 1093, 1113, 1125, 1186, 1208, 1210, 1230, 1250, 1257, 1265, 1279, 1289, 1309, 1313, 1338, 1345, 1359, 1362, 1378, 1381, 1393, 1403, 1408, 1414, 1439, 1477, 1479, 1495, 1498, 1519, 1520, 1545, 1610, 1779, 2989, 3007, 3053, 3055, 3064, 3071, 3092, 3122, 3129, 3140, 3147, 3149, 3156, 3176, 3549, 3617
Zero-point energy: 178.7 kcal/mol
Entropy at 298.15 K (vibrations below 60 cm^-1 counted as 60): 613.1 J/(mol K)
Rotational constants (GHz): 0.732, 0.145, 0.134